# Calculated conformers (isolated molecules, atoms numbered as in the SMILES, hydrogens last, ±0.4 kJ/mol)

## C1CO[C@@H](OC[C@@H]2NCC[C@@H]3[C@H]4CC[C@@H]4CC[C@H]3S2)N1

{"conformer": "1", "shape": "O3-C4-O5-C6 -68°; C4-O5-C6-C7 174°; O5-C6-C7-N8 59°; C10 on C11 equatorial; C13 on C12 equatorial; C14 on C15 equatorial; S19 on C18 equatorial", "energy_above_the_lowest_kj_per_mol": 0.00}
{"conformer": "2", "shape": "O3-C4-O5-C6 50°; C4-O5-C6-C7 136°; O5-C6-C7-N8 58°; C10 on C11 equatorial; C13 on C12 equatorial; C14 on C15 equatorial; S19 on C18 equatorial", "energy_above_the_lowest_kj_per_mol": 3.02}
{"conformer": "3", "shape": "O3-C4-O5-C6 -76°; C4-O5-C6-C7 77°; O5-C6-C7-N8 179°; C10 on C11 equatorial; C13 on C12 equatorial; C14 on C15 equatorial; S19 on C18 equatorial", "energy_above_the_lowest_kj_per_mol": 10.42}
{"conformer": "4", "shape": "O3-C4-O5-C6 -155°; C4-O5-C6-C7 -70°; O5-C6-C7-N8 -46°; C10 on C11 equatorial; C13 on C12 equatorial; C14 on C15 equatorial; S19 on C18 equatorial; hydrogen bond N20-H···N8 2.20 Å", "energy_above_the_lowest_kj_per_mol": 10.59}
{"conformer": "5", "shape": "O3-C4-O5-C6 -177°; C4-O5-C6-C7 177°; O5-C6-C7-N8 63°; C10 on C11 equatorial; C13 on C12 equatorial; C14 on C15 equatorial; S19 on C18 equatorial", "energy_above_the_lowest_kj_per_mol": 14.85}

## C1CO[C@@H](OC[C@@H]2NCC[C@@H]3[C@H]4CC[C@H]4CC[C@H]3S2)N1

{"conformer": "1", "shape": "O3-C4-O5-C6 -57°; C4-O5-C6-C7 172°; O5-C6-C7-N8 60°", "energy_above_the_lowest_kj_per_mol": 0.00}
{"conformer": "2", "shape": "O3-C4-O5-C6 61°; C4-O5-C6-C7 176°; O5-C6-C7-N8 60°", "energy_above_the_lowest_kj_per_mol": 9.94}
{"conformer": "3", "shape": "O3-C4-O5-C6 164°; C4-O5-C6-C7 72°; O5-C6-C7-N8 -68°", "energy_above_the_lowest_kj_per_mol": 13.82}
{"conformer": "4", "shape": "O3-C4-O5-C6 59°; C4-O5-C6-C7 121°; O5-C6-C7-N8 -57°", "energy_above_the_lowest_kj_per_mol": 15.25}
{"conformer": "5", "shape": "O3-C4-O5-C6 -170°; C4-O5-C6-C7 -180°; O5-C6-C7-N8 -51°", "energy_above_the_lowest_kj_per_mol": 19.79}

## C1CO[C@@H](OC[C@@H]2NCC[C@H]3[C@H]4CC[C@H]4CC[C@H]3S2)N1

{"conformer": "1", "shape": "O3-C4-O5-C6 -77°; C4-O5-C6-C7 114°; O5-C6-C7-N8 -73°; hydrogen bond N8-H···O3 2.05 Å", "energy_above_the_lowest_kj_per_mol": 0.00}
{"conformer": "2", "shape": "O3-C4-O5-C6 -64°; C4-O5-C6-C7 175°; O5-C6-C7-N8 -53°", "energy_above_the_lowest_kj_per_mol": 8.91}
{"conformer": "3", "shape": "O3-C4-O5-C6 -157°; C4-O5-C6-C7 170°; O5-C6-C7-N8 -61°; hydrogen bond N8-H···O5 2.26 Å", "energy_above_the_lowest_kj_per_mol": 9.85}
{"conformer": "4", "shape": "O3-C4-O5-C6 -68°; C4-O5-C6-C7 -151°; O5-C6-C7-N8 -173°", "energy_above_the_lowest_kj_per_mol": 10.77}
{"conformer": "5", "shape": "O3-C4-O5-C6 -137°; C4-O5-C6-C7 -76°; O5-C6-C7-N8 -62°", "energy_above_the_lowest_kj_per_mol": 10.77}